Conformers, calculated (gas phase, atoms numbered as in the SMILES, hydrogens last, ±0.004 eV)

**CC(C)(COC(F)(F)F)c1cncc(OC(=O)c2cc(F)[nH]n2)n1**

| conformer | shape | energy above the lowest (eV) |
| --- | --- | --- |
| 1 | C1-C2-C4-O5 -180°; C2-C4-O5-C6 -178°; C4-O5-C6-F7 -62°; C1-C2-C10-C11 120°; C13-C14-O15-C16 117° | 0.000 |
| 2 | C1-C2-C4-O5 -60°; C2-C4-O5-C6 -175°; C4-O5-C6-F7 -59°; C1-C2-C10-C11 -2°; C13-C14-O15-C16 -74° | 0.004 |
| 3 | C1-C2-C4-O5 -179°; C2-C4-O5-C6 -174°; C4-O5-C6-F7 -60°; C1-C2-C10-C11 118°; C13-C14-O15-C16 102° | 0.004 |
| 4 | C1-C2-C4-O5 -60°; C2-C4-O5-C6 -171°; C4-O5-C6-F7 -178°; C1-C2-C10-C11 -3°; C13-C14-O15-C16 62° | 0.010 |
| 5 | C1-C2-C4-O5 61°; C2-C4-O5-C6 -180°; C4-O5-C6-F7 61°; C1-C2-C10-C11 -60°; C13-C14-O15-C16 -117° | 0.036 |

**CC(C)(COC(F)(F)F)c1nsc(Cl)n1**

| conformer | shape | energy above the lowest (eV) |
| --- | --- | --- |
| 1 | C1-C2-C4-O5 177°; C2-C4-O5-C6 -173°; C4-O5-C6-F7 -59°; C1-C2-C10-N11 112° | 0.000 |
| 2 | C1-C2-C4-O5 177°; C2-C4-O5-C6 -178°; C4-O5-C6-F7 60°; C1-C2-C10-N11 117° | 0.000 |
| 3 | C1-C2-C4-O5 61°; C2-C4-O5-C6 180°; C4-O5-C6-F7 60°; C1-C2-C10-N11 121° | 0.012 |
| 4 | C1-C2-C4-O5 60°; C2-C4-O5-C6 179°; C4-O5-C6-F7 179°; C1-C2-C10-N11 -6° | 0.031 |
| 5 | C1-C2-C4-O5 -55°; C2-C4-O5-C6 -171°; C4-O5-C6-F7 63°; C1-C2-C10-N11 145° | 0.034 |

**CC(C)(COC(F)(F)F)n1cccn1**

| conformer | shape | energy above the lowest (eV) |
| --- | --- | --- |
| 1 | C1-C2-C4-O5 -178°; C2-C4-O5-C6 -173°; C4-O5-C6-F7 62°; C1-C2-N10-C11 129° | 0.000 |
| 2 | C1-C2-C4-O5 60°; C2-C4-O5-C6 180°; C4-O5-C6-F7 60°; C1-C2-N10-C11 1° | 0.012 |
| 3 | C1-C2-C4-O5 63°; C2-C4-O5-C6 -164°; C4-O5-C6-F7 -177°; C1-C2-N10-C11 -117° | 0.012 |
| 4 | C1-C2-C4-O5 61°; C2-C4-O5-C6 171°; C4-O5-C6-F7 -64°; C1-C2-N10-C11 -119° | 0.014 |